A distorted molecule, calculated positions (Å), relaxed positions (Å), forces (eV/Å, ±0.009) and work on the way back, half of force times distance (eV). Atoms in the order of the SMILES, hydrogens last

## Nc1ccc(/C=C\[C@@H]2C[C@@H]2F)cc1

atom,x (Å),y (Å),z (Å),x0 (Å),y0 (Å),z0 (Å),Fx (eV/Å),Fy (eV/Å),Fz (eV/Å),work (eV)
N1,-0.118,3.359,2.867,-0.118,3.359,2.867,-0.003,-0.016,-0.017,0.000
C2,0.052,2.551,1.740,0.052,2.551,1.740,0.011,0.016,0.011,0.000
C3,-0.207,3.049,0.462,-0.207,3.049,0.462,-0.004,-0.023,-0.005,0.000
C4,-0.091,2.227,-0.647,-0.091,2.227,-0.647,-0.021,0.043,-0.017,0.000
C5,0.267,0.880,-0.529,0.267,0.880,-0.529,0.021,-0.050,-0.051,0.000
C6,0.378,0.054,-1.739,0.378,0.054,-1.739,0.025,0.064,-0.095,0.000
C7,0.103,-1.252,-1.868,0.103,-1.252,-1.868,0.486,0.446,0.340,0.000
C8,-0.445,-2.130,-0.818,-0.445,-2.130,-0.818,1.512,2.816,-0.376,0.000
C9,0.288,-3.427,-0.470,0.288,-3.427,-0.470,3.538,-0.123,0.729,0.000
C10,-0.821,-3.392,-1.296,-1.000,-3.465,-1.201,-9.584,-4.231,3.393,1.173
F11,-0.955,-3.817,-2.523,-0.955,-3.817,-2.523,1.100,-0.099,-2.479,0.000
C12,0.545,0.399,0.753,0.545,0.399,0.753,-0.003,-0.037,0.019,0.000
C13,0.437,1.216,1.870,0.437,1.216,1.870,-0.002,0.010,0.028,0.000
H14,-0.018,4.344,2.686,-0.018,4.344,2.686,-0.001,0.008,0.003,0.000
H15,0.430,3.079,3.663,0.430,3.079,3.663,0.001,-0.006,0.004,0.000
H16,-0.502,4.084,0.340,-0.502,4.084,0.340,0.002,0.006,0.003,0.000
H17,-0.292,2.635,-1.630,-0.292,2.635,-1.630,0.006,-0.010,0.015,0.000
H18,0.698,0.580,-2.632,0.698,0.580,-2.632,-0.042,0.034,-0.008,0.000
H19,0.255,-1.712,-2.835,0.255,-1.712,-2.835,0.012,0.016,-0.037,0.000
H20,-0.952,-1.636,-0.001,-0.952,-1.636,-0.001,-0.309,-0.209,-0.212,0.000
H21,0.314,-3.753,0.559,0.314,-3.753,0.559,-0.290,-0.282,-0.202,0.000
H22,1.170,-3.636,-1.055,1.170,-3.636,-1.055,0.587,0.338,0.299,0.000
H23,-1.897,-3.830,-0.726,-1.897,-3.830,-0.726,2.955,1.274,-1.327,0.000
H24,0.882,-0.620,0.881,0.882,-0.620,0.881,0.000,0.006,-0.009,0.000
H25,0.662,0.819,2.852,0.662,0.819,2.852,-0.001,0.004,-0.012,0.000

Sum of the work: 1.173 eV. Energy above the relaxed shape: 1.293 eV